Heats of reaction, computed (gas phase, 298.15 K, ±0.03 eV)

| reaction | reaction enthalpy (eV) | Gibbs energy of reaction (eV) |
| --- | --- | --- |
| CNC(=O)C(Cl)O[N+](=O)[O-] + Cl ⇌ CNC(=O)CO[N+](=O)[O-] + ClCl | 1.107 | 1.081 |
| CNC(=O)CO + O[N+](=O)[O-] ⇌ CNC(=O)CO[N+](=O)[O-] + O | -0.126 | -0.057 |
| CNC(C)=O + CP(C)C ⇌ CNC(=O)CP(C)C + C | -0.126 | -0.023 |
| CN + CP(C)CC(=O)O ⇌ CNC(=O)CP(C)C + O | -0.274 | -0.261 |